## Calculated bond dissociation enthalpies (isolated molecules, 298.15 K, ±2 kJ/mol)

### CSC1CCC(=O)C(Br)C1

bond	radicals formed	bond dissociation enthalpy (kJ/mol)
C-H	CSC1[CH]CC(=O)C(Br)C1 + hydrogen atom, [H]	416
C-H	CSC1[CH]C(Br)C(=O)CC1 + hydrogen atom, [H]	402
C-H	[CH2]SC1CCC(=O)C(Br)C1 + hydrogen atom, [H]	392
C-H	CS[C]1CCC(=O)C(Br)C1 + hydrogen atom, [H]	387
C-H	CSC1C[CH]C(=O)C(Br)C1 + hydrogen atom, [H]	384
C-H	CSC1CCC(=O)[C](Br)C1 + hydrogen atom, [H]	374
C-S	methyl radical, [CH3] + O=C1CCC([S])CC1Br	311
C-S	C[S] + O=C1CC[CH]CC1Br	304
C-Br	CSC1C[CH]C(=O)CC1 + bromine atom, [Br]	258

### O=Cc1cc(C(=O)O)[nH]n1

bond	radicals formed	bond dissociation enthalpy (kJ/mol)
C-H	O=Cc1[c]c(C(=O)O)[nH]n1 + hydrogen atom, [H]	515
N-H	O=CC1=N[N]C(C(=O)O)=C1 + hydrogen atom, [H]	483
C-C	O=Cc1c[c][nH]n1 + O=[C]O	475
O-H	[O]C(=O)c1cc(C=O)n[nH]1 + hydrogen atom, [H]	472
C-O	O=[C]c1cc(C=O)n[nH]1 + hydroxyl radical, [OH]	465
C-C	formyl radical, [CH]=O + O=C(O)c1c[c]n[nH]1	435
C-H	O=[C]c1cc(C(=O)O)[nH]n1 + hydrogen atom, [H]	387

### CC(=O)Oc1ccncc1O

bond	radicals formed	bond dissociation enthalpy (kJ/mol)
C-H	CC(=O)Oc1[c]cncc1O + hydrogen atom, [H]	479
C-O	CC(=O)Oc1[c]cncc1 + hydroxyl radical, [OH]	472
C-H	CC(=O)Oc1c[c]ncc1O + hydrogen atom, [H]	455
C-H	CC(=O)Oc1ccn[c]c1O + hydrogen atom, [H]	453
C-O	CC([O])=O + Oc1[c]ccnc1	424
C-H	[CH2]C(=O)Oc1ccncc1O + hydrogen atom, [H]	412
C-C	methyl radical, [CH3] + O=[C]Oc1ccncc1O	399
O-H	CC(=O)Oc1ccncc1[O] + hydrogen atom, [H]	371
C-O	acetyl radical, C[C]=O + [O]c1ccncc1O	304

### CC(=O)OC1C=CC2=CC=CC21

bond	radicals formed	bond dissociation enthalpy (kJ/mol)
C-H	CC(=O)OC1C=CC2=CC=[C]C21 + hydrogen atom, [H]	486
C-H	CC(=O)OC1C=CC2=[C]C=CC21 + hydrogen atom, [H]	483
C-H	CC(=O)OC1[C]=CC2=CC=CC21 + hydrogen atom, [H]	483
C-H	CC(=O)OC1C=CC2=C[C]=CC21 + hydrogen atom, [H]	481
C-H	CC(=O)OC1C=[C]C2=CC=CC21 + hydrogen atom, [H]	480
C-O	acetyl radical, C[C]=O + [O]C1C=CC2=CC=CC21	419
C-H	[CH2]C(=O)OC1C=CC2=CC=CC21 + hydrogen atom, [H]	412
C-C	methyl radical, [CH3] + O=[C]OC1C=CC2=CC=CC21	394
C-H	CC(=O)O[C]1C=CC2=CC=CC12 + hydrogen atom, [H]	348
C-H	CC(=O)OC1C=CC2=CC=C[C]21 + hydrogen atom, [H]	316
C-O	CC([O])=O + [CH]1C=CC2=CC=CC12	296